## Computed bond strengths of C=C(N)C1CC1 (gas phase, 298.15 K, ±1.8 kJ/mol)

{"bond": "N-H", "radicals_formed": "C=C([NH])C1CC1 + hydrogen atom, [H]", "bond_dissociation_enthalpy_kj_per_mol": 368.3}
{"bond": "C-H", "radicals_formed": "C=C(N)[C]1CC1 + hydrogen atom, [H]", "bond_dissociation_enthalpy_kj_per_mol": 406.2}
{"bond": "C-N", "radicals_formed": "C=[C]C1CC1 + amino radical, [NH2]", "bond_dissociation_enthalpy_kj_per_mol": 416.0}
{"bond": "C-C", "radicals_formed": "C=[C]N + [CH]1CC1", "bond_dissociation_enthalpy_kj_per_mol": 449.2}
{"bond": "C-H", "radicals_formed": "C=C(N)C1[CH]C1 + hydrogen atom, [H]", "bond_dissociation_enthalpy_kj_per_mol": 455.6}
{"bond": "C-H", "radicals_formed": "[CH]=C(N)C1CC1 + hydrogen atom, [H]", "bond_dissociation_enthalpy_kj_per_mol": 471.9}